Computed electron affinities of radicals (isolated molecules, 298.15 K, from a machine-learned potential, ±0.02 eV)

| radical | anion | electron affinity (eV) |
| --- | --- | --- |
| [CH2]C(=O)NCC(=N)OCP(C)C | [CH2-]C(=O)NCC(=N)OCP(C)C | 1.966 |
| CC(=O)[N]CC(=N)OCP(C)C | CC(=O)[N-]CC(=N)OCP(C)C | 3.172 |